Enthalpies of isomers, calculated (gas phase, 298.15 K)

C5H8N2O (±0.008 eV)

isomer: ΔH relative to the lowest isomer listed (eV)
N#CCC/C(O)=C/N: 0.000
N#CCC/C(O)=C\N: 0.164

C7H14O3S (±0.02 eV)

CC(C)(C)COC(=O)[C@H](O)S: 0.000
CS(=O)(=O)[C@H]1CCCC[C@@H]1O: 0.249
CC(=O)CC[C@H](C)S(C)(=O)=O: 0.339
C[C@H]1CC[C@H](S(C)(=O)=O)CO1: 0.648
CC[C@H]1C[C@@H](S(C)(=O)=O)CO1: 0.784
C[C@H](CC1CC1)OS(C)(=O)=O: 1.216
COCCC(=S)OCCCO: 1.451
C=C(C)[C@H](O)[C@H](O)C[S@@](C)=O: 1.504
C[S@](=O)C(O)(O)CC1CCC1: 1.560
COC[C@H]1CC[C@@H]1S(C)(=O)=O: 1.761
C[S@](=O)C[C@H](O)[C@H](O)C1CC1: 1.890
COCCOC(=S)CCOC: 1.959

C8H11NO3 (±0.01 eV)

C=CC[C@H]1C(=O)NC(=O)[C@@H]1CO: 0.000
C=CC[C@H]1C(=O)NC(=O)[C@H]1CO: 0.116

C15H20FN3O (±0.013 eV)

CC(=O)[C@H]1C[C@@H]2[C@H](CN1)NCN2Cc1cccc(F)c1: 0.000
CC(=O)[C@H]1C[C@H]2[C@@H](CN1)NCN2Cc1cccc(F)c1: 0.055
CC(=O)[C@H]1C[C@@H]2[C@@H](CN1)NCN2Cc1cccc(F)c1: 0.079
CC(=O)[C@H]1C[C@H]2[C@H](CN1)NCN2Cc1cccc(F)c1: 0.091